## Reaction enthalpies from bond strengths (calculated, isolated molecules, 298.15 K, bond dissociation enthalpies in kJ/mol, machine-learned potential, ±3 kJ/mol)

CSCC(=O)N=COc1ccccc1 + hydrogen peroxide, OO → ON=COc1ccccc1 + CSCC(=O)O: ΔH -151.0 kJ/mol
  broken: N-C in CSCC(=O)N=COc1ccccc1 356.2, O-O in hydrogen peroxide, OO 209.5
  formed: N-O in ON=COc1ccccc1 263.3, C-O in CSCC(=O)O 453.4